**Reaction thermochemistry, calculated (isolated molecules, 298.15 K, from a machine-learned potential, ±2 kJ/mol)**

reaction: type; reaction enthalpy (kJ/mol); Gibbs energy of reaction (kJ/mol)
COC1NCCN1 + ClCl → COC1NCC(Cl)N1 + Cl: chlorination of a saturated carbon; -139; -135
COC1NCCN1 + ClCl → ClCOC1NCCN1 + Cl: chlorination of a saturated carbon; -141; -136